Geometry, calculated (isolated molecules, Å, at the energy minimum)

36
C12H19NO3S
C -0.0315 -0.1460 0.3515
H 1.6587 -0.4343 1.6688
O 2.1206 1.6964 0.8516
C -1.2060 -1.0293 -0.1553
C -1.0897 0.7792 -2.5561
O -0.9704 0.3562 2.4706
H 2.0648 0.1906 -2.4073
H 3.0203 -1.9296 -1.4876
H -0.9031 -1.5631 -1.0562
S -2.7819 0.5958 -1.9104
C 1.5293 -0.3948 -1.6569
H -1.2559 1.4012 -3.4364
O -0.8292 2.0512 1.0192
H -2.4884 1.6930 2.9481
C -0.6234 0.8934 1.2933
H -3.3165 -1.1488 -0.4202
C 0.7004 0.5887 -0.8080
H -1.8160 0.6921 4.2676
H -0.8967 2.0815 3.6211
H -0.7193 -0.1780 -2.9078
C -1.5844 1.2746 3.3837
H 1.0172 -2.7173 -0.2552
C 0.9446 -1.0579 1.1341
H -0.5792 2.1297 -1.1418
C 1.7052 -2.0193 0.2301
H 2.1403 2.2237 -1.0940
H 2.3829 -2.6196 0.8378
N -0.1267 1.4087 -1.6904
C 2.4803 -1.2492 -0.8285
C -2.5611 -0.3657 -0.3822
H 0.3721 -1.6062 1.8805
H 3.2273 -0.6187 -0.3402
H -1.3670 -1.7917 0.6096
H 0.8596 -1.0593 -2.2042
C 1.7364 1.5894 -0.2850
H -2.8136 0.2831 0.4561

Structure: COC(=O)[C@]12CCCC[C@@]1(C=O)NCSCC2